Calculated tautomeric equilibria (isolated molecules, 298.15 K, ±1.7 kJ/mol)

tautomer A: tautomer B; ΔH (A to B) (kJ/mol); ΔG (A to B) (kJ/mol)
Nc1ccc(C(=O)C2CO2)cc1: N=C1C=CC(=C(O)C2CO2)C=C1; 94.6; 97.4
Nc1ccc(C(=O)C2CO2)cc1: N=C1C=CC(C(=O)C2CO2)=CC1; 116.4; 114.2
Nc1ccc(C(=O)C2CO2)cc1: Nc1ccc(C(O)=C2CO2)cc1; 84.3; 83.5
Nc1ccc(C(=O)C2CO2)cc1: N=C1C=CC(C(=O)C2CO2)C=C1; 122.0; 121.6
O=C(B(O)O)C1CO1: OB(O)C(O)=C1CO1; 40.8; 39.8
O=C(C(F)F)C1CO1: OC(=C1CO1)C(F)F; 66.2; 63.8
O=C(C(F)F)C1CO1: OC(=C(F)F)C1CO1; 49.1; 50.0
O=C(C1CCC1)C1CO1: OC(=C1CCC1)C1CO1; 41.0; 40.4
O=C(C1CCC1)C1CO1: OC(=C1CO1)C1CCC1; 86.6; 85.6